Conformers (computed, isolated molecules, atoms numbered as in the SMILES, hydrogens last, ±0.4 kJ/mol)

NCC[C@@H](N)CC(=O)O:

conformer,shape,relative energy (kJ/mol)
1,H10-N1-C2-C3 167°; N1-C2-C3-C4 53°; C2-C3-C4-N5 50°; C3-C4-N5-H17 -179°; C3-C4-C6-C7 174°,0.00
2,H10-N1-C2-C3 -61°; N1-C2-C3-C4 60°; C2-C3-C4-N5 63°; C3-C4-N5-H17 -173°; C3-C4-C6-C7 176°,2.36

O=S(=O)(Nc1ccccn1)c1ccccn1:

conformer,shape,relative energy (kJ/mol)
1,O1-S2-N4-C5 56°; S2-N4-C5-C6 -36°; O1-S2-C11-C12 18°,0.00
2,O1-S2-N4-C5 48°; S2-N4-C5-C6 -38°; O1-S2-C11-C12 126°,3.05
3,O1-S2-N4-C5 50°; S2-N4-C5-C6 -46°; O1-S2-C11-C12 130°,3.23
4,O1-S2-N4-C5 22°; S2-N4-C5-C6 21°; O1-S2-C11-C12 129°,4.20

CC(=O)N[C@@H]1C[C@@H](CNN)N(C)c2c(C(C)=O)cccc21:

conformer,shape,relative energy (kJ/mol)
1,C1-C2-N4-C5 -176°; C2-N4-C5-C6 -75°; C6-C7-C8-N9 68°; C7-C8-N9-N10 179°; C8-N9-N10-H33 -35°; hydrogen bond N9-H···O17 2.25 Å,0.00
2,C1-C2-N4-C5 -176°; C2-N4-C5-C6 -80°; C6-C7-C8-N9 -65°; C7-C8-N9-N10 -76°; C8-N9-N10-H33 -88°,12.07
3,C1-C2-N4-C5 177°; C2-N4-C5-C6 -83°; C6-C7-C8-N9 -162°; C7-C8-N9-N10 72°; C8-N9-N10-H33 -160°,18.58
4,C1-C2-N4-C5 -178°; C2-N4-C5-C6 -75°; C6-C7-C8-N9 -65°; C7-C8-N9-N10 90°; C8-N9-N10-H33 -151°,18.69
5,C1-C2-N4-C5 -173°; C2-N4-C5-C6 -158°; C6-C7-C8-N9 180°; C7-C8-N9-N10 60°; C8-N9-N10-H33 173°,25.90

CC(=O)N[C@@H]1C[C@H](CNN)N(C)c2c(C(C)=O)cccc21:

conformer,shape,relative energy (kJ/mol)
1,C1-C2-N4-C5 172°; C2-N4-C5-C6 -80°; C6-C7-C8-N9 -67°; C7-C8-N9-N10 -178°; C8-N9-N10-H33 36°; hydrogen bond N9-H···O17 2.24 Å,0.00
2,C1-C2-N4-C5 12°; C2-N4-C5-C6 -155°; C6-C7-C8-N9 177°; C7-C8-N9-N10 -175°; C8-N9-N10-H33 -87°; hydrogen bond N9-H···O17 2.12 Å,17.52
3,C1-C2-N4-C5 180°; C2-N4-C5-C6 -81°; C6-C7-C8-N9 -44°; C7-C8-N9-N10 177°; C8-N9-N10-H33 85°,20.47
4,C1-C2-N4-C5 179°; C2-N4-C5-C6 66°; C6-C7-C8-N9 -179°; C7-C8-N9-N10 -61°; C8-N9-N10-H33 34°,21.56
5,C1-C2-N4-C5 -176°; C2-N4-C5-C6 -128°; C6-C7-C8-N9 179°; C7-C8-N9-N10 176°; C8-N9-N10-H33 179°,27.30